## Conformers, computed (isolated molecules, atoms numbered as in the SMILES, hydrogens last, ±0.4 kJ/mol)

### O=C(Nc1cccnc1)[C@]12CCC[C@@H]1CCCCNC2

| conformer | shape | ΔE (kJ/mol) |
| --- | --- | --- |
| 1 | O1-C2-N3-C4 2°; C2-N3-C4-C5 -5°; O1-C2-C10-C11 28°; hydrogen bond N3-H···N19 1.86 Å | 0.0 |
| 2 | O1-C2-N3-C4 2°; C2-N3-C4-C5 -1°; O1-C2-C10-C11 24°; hydrogen bond N3-H···N19 1.87 Å | 3.1 |
| 3 | O1-C2-N3-C4 3°; C2-N3-C4-C5 174°; O1-C2-C10-C11 29°; hydrogen bond N3-H···N19 1.87 Å | 6.0 |
| 4 | O1-C2-N3-C4 -4°; C2-N3-C4-C5 9°; O1-C2-C10-C11 -168° | 22.3 |

### OC[C@H](Br)COc1ccccc1

| conformer | shape | ΔE (kJ/mol) |
| --- | --- | --- |
| 1 | H13-O1-C2-C3 61°; O1-C2-C3-Br4 -64°; C2-C3-C5-O6 -64°; C3-C5-O6-C7 -180°; C5-O6-C7-C8 -180° | 0.0 |
| 2 | H13-O1-C2-C3 -52°; O1-C2-C3-Br4 -167°; C2-C3-C5-O6 -60°; C3-C5-O6-C7 -179°; C5-O6-C7-C8 179° | 0.4 |
| 3 | H13-O1-C2-C3 -65°; O1-C2-C3-Br4 61°; C2-C3-C5-O6 -65°; C3-C5-O6-C7 -80°; C5-O6-C7-C8 -2° | 0.4 |
| 4 | H13-O1-C2-C3 -63°; O1-C2-C3-Br4 65°; C2-C3-C5-O6 -170°; C3-C5-O6-C7 -178°; C5-O6-C7-C8 0° | 2.8 |
| 5 | H13-O1-C2-C3 58°; O1-C2-C3-Br4 -61°; C2-C3-C5-O6 -172°; C3-C5-O6-C7 -180°; C5-O6-C7-C8 180° | 5.0 |

### CC(=O)OCC[C@H](C)[N+](=O)[O-]

| conformer | shape | ΔE (kJ/mol) |
| --- | --- | --- |
| 1 | C1-C2-O4-C5 175°; C2-O4-C5-C6 -79°; O4-C5-C6-C7 -60°; C5-C6-C7-C8 -172°; C6-C7-N9-O10 -131° | 0.0 |
| 2 | C1-C2-O4-C5 178°; C2-O4-C5-C6 -180°; O4-C5-C6-C7 60°; C5-C6-C7-C8 178°; C6-C7-N9-O10 -125° | 2.3 |
| 3 | C1-C2-O4-C5 -175°; C2-O4-C5-C6 164°; O4-C5-C6-C7 -64°; C5-C6-C7-C8 -170°; C6-C7-N9-O10 -123° | 3.5 |
| 4 | C1-C2-O4-C5 -180°; C2-O4-C5-C6 -80°; O4-C5-C6-C7 178°; C5-C6-C7-C8 180°; C6-C7-N9-O10 -117° | 4.1 |
| 5 | C1-C2-O4-C5 -177°; C2-O4-C5-C6 -97°; O4-C5-C6-C7 69°; C5-C6-C7-C8 -176°; C6-C7-N9-O10 -162° | 5.8 |

### O=C[C@H]1C=CCCC1

| conformer | shape | ΔE (kJ/mol) |
| --- | --- | --- |
| 1 | O1-C2-C3-C4 -130° | 0.0 |
| 2 | O1-C2-C3-C4 -128° | 1.9 |
| 3 | O1-C2-C3-C4 101° | 4.3 |
| 4 | O1-C2-C3-C4 -1° | 4.3 |

### CSc1ccc([N+](=O)[O-])c(C(=O)Oc2nnc3nccnc3n2)c1

| conformer | shape | ΔE (kJ/mol) |
| --- | --- | --- |
| 1 | C1-S2-C3-C4 176°; C5-C6-N7-O8 -154°; C6-C10-C11-O12 -127°; C10-C11-O13-C14 174°; C11-O13-C14-N15 -79° | 0.0 |
| 2 | C1-S2-C3-C4 178°; C5-C6-N7-O8 -148°; C6-C10-C11-O12 -140°; C10-C11-O13-C14 -175°; C11-O13-C14-N15 60° | 0.7 |
| 3 | C1-S2-C3-C4 -179°; C5-C6-N7-O8 -25°; C6-C10-C11-O12 -60°; C10-C11-O13-C14 165°; C11-O13-C14-N15 -70° | 0.9 |
| 4 | C1-S2-C3-C4 -1°; C5-C6-N7-O8 -26°; C6-C10-C11-O12 129°; C10-C11-O13-C14 -175°; C11-O13-C14-N15 82° | 2.0 |
| 5 | C1-S2-C3-C4 -179°; C5-C6-N7-O8 -27°; C6-C10-C11-O12 -55°; C10-C11-O13-C14 167°; C11-O13-C14-N15 108° | 3.3 |